Effects of one substituent, calculated (gas phase, 298.15 K, machine-learned potential, ±0.6 kcal/mol)

**Bond dissociation enthalpy**

substituent	molecule	product	bond dissociation enthalpy (kcal/mol)
chloro	O=C(CCO)Nc1cccc(Cl)c1	O=[C]CCO + [NH]c1cccc(Cl)c1	85.2
isopropyl	CC(C)c1cccc(NC(=O)CCO)c1	CC(C)c1cccc([NH])c1 + O=[C]CCO	85.0
vinyl	C=Cc1cccc(NC(=O)CCO)c1	C=Cc1cccc([NH])c1 + O=[C]CCO	85.1
methoxycarbonyl	COC(=O)c1cccc(NC(=O)CCO)c1	COC(=O)c1cccc([NH])c1 + O=[C]CCO	85.8
nitro	O=C(CCO)Nc1cccc([N+](=O)[O-])c1	O=[C]CCO + [NH]c1cccc([N+](=O)[O-])c1	86.2
H	O=C(CCO)Nc1ccccc1	O=[C]CCO + [NH]c1ccccc1	84.8
acetamido	CC(=O)Nc1cccc(NC(=O)CCO)c1	CC(=O)Nc1cccc([NH])c1 + O=[C]CCO	85.9
tert-butyl	CC(C)(C)c1cccc(NC(=O)CCO)c1	CC(C)(C)c1cccc([NH])c1 + O=[C]CCO	84.9

substituent	molecule	product	bond dissociation enthalpy (kcal/mol)
carbamoyl	NC(=O)c1cc(-c2cccs2)no1	NC(=O)c1[c]c(-c2cccs2)no1 + [H]	122.6
formyl	O=Cc1cc(-c2cccs2)no1	O=Cc1[c]c(-c2cccs2)no1 + [H]	122.3
hydroxymethyl	OCc1cc(-c2cccs2)no1	OCc1[c]c(-c2cccs2)no1 + [H]	121.4
fluoromethyl	FCc1cc(-c2cccs2)no1	FCc1[c]c(-c2cccs2)no1 + [H]	122.2
4-aminophenyl	Nc1ccc(-c2cc(-c3cccs3)no2)cc1	Nc1ccc(-c2[c]c(-c3cccs3)no2)cc1 + [H]	120.8
H	c1csc(-c2ccon2)c1	[c]1conc1-c1cccs1 + [H]	121.4

**Oxime formation with NO**

substituent	molecule	product	reaction enthalpy (kcal/mol)
phenyl	CCC(=O)c1cccc(-c2ccccc2)c1	CCC(=NO)c1cccc(-c2ccccc2)c1 + O	-9.5
H	CCC(=O)c1ccccc1	CCC(=NO)c1ccccc1 + O	-9.3
isopropyl	CCC(=O)c1cccc(C(C)C)c1	CCC(=NO)c1cccc(C(C)C)c1 + O	-9.2
ethynyl	C#Cc1cccc(C(=O)CC)c1	C#Cc1cccc(C(CC)=NO)c1 + O	-9.6
chloro	CCC(=O)c1cccc(Cl)c1	CCC(=NO)c1cccc(Cl)c1 + O	-9.7
methylsulfonyl	CCC(=O)c1cccc(S(C)(=O)=O)c1	CCC(=NO)c1cccc(S(C)(=O)=O)c1 + O	-8.1
fluoro	CCC(=O)c1cccc(F)c1	CCC(=NO)c1cccc(F)c1 + O	-9.7
nitro	CCC(=O)c1cccc([N+](=O)[O-])c1	CCC(=NO)c1cccc([N+](=O)[O-])c1 + O	-10.1